Computed enthalpies of homolysis (gas phase, 298.15 K, ±2 kJ/mol)

**Cc1nonc1CO**

bond: radicals formed | enthalpy of homolysis (kJ/mol)
C-C: [CH3] (methyl radical) + OCc1[c]non1 | 475
C-C: Cc1[c]non1 + [CH2]O | 448
O-H: Cc1nonc1C[O] + [H] (hydrogen atom) | 446
C-H: [CH2]c1nonc1CO + [H] (hydrogen atom) | 391
C-H: Cc1nonc1[CH]O + [H] (hydrogen atom) | 362
C-O: [CH2]c1nonc1C + [OH] (hydroxyl radical) | 349

**COC(CCCO)OC**

O-H: COC(CCC[O])OC + [H] (hydrogen atom) | 437
C-H: COC([CH]CCO)OC + [H] (hydrogen atom) | 413
C-H: COC(C[CH]CO)OC + [H] (hydrogen atom) | 412
C-H: [CH2]OC(CCCO)OC + [H] (hydrogen atom) | 402
C-H: CO[C](CCCO)OC + [H] (hydrogen atom) | 400
C-O: [CH2]CCC(OC)OC + [OH] (hydroxyl radical) | 395
C-H: COC(CC[CH]O)OC + [H] (hydrogen atom) | 387
C-C: [CH2]C(OC)OC + [CH2]CO | 380
C-C: CO[CH]OC + [CH2]CCO | 373
C-O: C[O] (methoxy radical) + CO[CH]CCCO | 367
C-C: [CH2]CC(OC)OC + [CH2]O | 361
C-O: [CH3] (methyl radical) + COC([O])CCCO | 342

**C#CC[N+](=O)[O-]**

C-H: [C]#CC[N+](=O)[O-] + [H] (hydrogen atom) | 562
C-C: [C]#C + [CH2][N+](=O)[O-] | 501
C-H: C#C[CH][N+](=O)[O-] + [H] (hydrogen atom) | 366
C-N: C#C[CH2] + O=[N+][O-] | 187

**CC1CCC(P(C)C)C1**

C-H: [CH2]C1CCC(P(C)C)C1 + [H] (hydrogen atom) | 424
C-H: [CH2]P(C)C1CCC(C)C1 + [H] (hydrogen atom) | 408
C-H: CC1[CH]CC(P(C)C)C1 + [H] (hydrogen atom) | 405
C-H: CC1[CH]C(P(C)C)CC1 + [H] (hydrogen atom) | 403
C-H: CC1C[CH]C(P(C)C)C1 + [H] (hydrogen atom) | 399
C-H: C[C]1CCC(P(C)C)C1 + [H] (hydrogen atom) | 397
C-H: CC1CC[C](P(C)C)C1 + [H] (hydrogen atom) | 385
C-C: [CH3] (methyl radical) + CP(C)C1C[CH]CC1 | 362
C-P: C[P]C1CCC(C)C1 + [CH3] (methyl radical) | 313
C-P: CC1C[CH]CC1 + C[P]C | 291

**C=Cc1coc(OC)n1**

C-C: [CH]=C (vinyl radical) + COc1n[c]co1 | 522
C-H: C=Cc1[c]oc(OC)n1 + [H] (hydrogen atom) | 510
C-O: C=Cc1co[c]n1 + C[O] (methoxy radical) | 473
C-H: [CH]=Cc1coc(OC)n1 + [H] (hydrogen atom) | 472
C-H: C=[C]c1coc(OC)n1 + [H] (hydrogen atom) | 462
C-H: [CH2]Oc1nc(C=C)co1 + [H] (hydrogen atom) | 419
C-O: C=Cc1coc([O])n1 + [CH3] (methyl radical) | 234